Distorted molecules, calculated positions (Å), relaxed positions (Å), forces (kcal/mol/Å, ±0.2) and work on the way back, half of force times distance (kcal/mol). Atoms in the order of the SMILES, hydrogens last

NC(=O)N(C(=O)O)C1CCC1

| atom | x (Å) | y (Å) | z (Å) | x0 (Å) | y0 (Å) | z0 (Å) | Fx (kcal/mol/Å) | Fy (kcal/mol/Å) | Fz (kcal/mol/Å) | work (kcal/mol) |
| --- | --- | --- | --- | --- | --- | --- | --- | --- | --- | --- |
| N1 | -3.069 | -0.096 | -1.136 | -3.035 | -0.044 | -1.143 | 3.9 | -16.6 | -29.9 | -0.3 |
| C2 | -2.146 | 0.341 | -0.322 | -2.134 | 0.349 | -0.228 | 6.5 | 42.6 | 113.2 | 5.5 |
| O3 | -2.372 | 1.010 | 0.722 | -2.409 | 1.050 | 0.722 | -16.9 | -15.3 | -54.9 | 0.0 |
| N4 | -0.806 | -0.029 | -0.443 | -0.781 | -0.100 | -0.417 | 19.2 | -83.9 | -86.0 | 2.1 |
| C5 | -0.358 | -0.947 | -1.441 | -0.414 | -0.906 | -1.461 | -128.8 | 23.0 | -44.5 | 4.5 |
| O6 | -1.121 | -1.374 | -2.371 | -1.131 | -1.331 | -2.346 | 54.3 | 22.3 | 59.1 | 0.9 |
| O7 | 0.887 | -1.250 | -1.384 | 0.894 | -1.219 | -1.431 | 31.2 | 12.0 | 35.6 | -0.5 |
| C8 | 0.118 | 0.308 | 0.521 | 0.181 | 0.368 | 0.590 | 28.8 | 104.8 | 104.2 | 7.6 |
| C9 | 0.983 | -0.575 | 1.455 | 1.024 | -0.602 | 1.436 | 27.4 | -44.1 | -53.9 | 1.7 |
| C10 | 2.079 | 0.494 | 1.450 | 2.105 | 0.508 | 1.467 | -51.2 | 46.6 | 18.9 | -0.2 |
| C11 | 1.417 | 1.194 | 0.169 | 1.454 | 1.145 | 0.213 | 5.0 | -188.4 | 32.2 | 5.4 |
| H12 | -3.975 | 0.257 | -1.057 | -3.974 | 0.267 | -0.989 | -26.6 | 13.2 | 10.7 | 0.4 |
| H13 | -2.851 | -0.710 | -1.888 | -2.769 | -0.635 | -1.912 | 9.5 | -5.3 | -10.1 | 0.3 |
| H14 | 1.033 | -1.701 | -2.183 | 1.027 | -1.778 | -2.206 | 14.2 | -29.0 | -39.3 | 1.5 |
| H15 | -0.470 | 0.968 | 1.294 | -0.417 | 0.979 | 1.256 | 22.5 | -26.6 | -39.5 | 1.2 |
| H16 | 1.387 | -1.445 | 0.867 | 1.363 | -1.464 | 0.871 | -9.2 | 13.1 | 14.5 | 0.0 |
| H17 | 0.609 | -0.980 | 2.375 | 0.593 | -0.924 | 2.381 | -10.6 | 4.9 | 10.2 | 0.3 |
| H18 | 3.090 | 0.224 | 1.392 | 3.139 | 0.190 | 1.377 | 28.9 | -15.3 | -6.4 | 1.0 |
| H19 | 1.977 | 1.150 | 2.351 | 2.000 | 1.146 | 2.341 | 0.5 | -8.2 | -17.1 | 0.1 |
| H20 | 1.913 | 0.720 | -0.666 | 1.915 | 0.774 | -0.697 | 1.9 | 13.6 | -11.6 | 0.5 |
| H21 | 1.400 | 2.155 | 0.215 | 1.370 | 2.227 | 0.173 | -10.5 | 136.7 | -5.4 | 5.2 |

Sum of the work: 37.4 kcal/mol. Energy above the relaxed shape: 37.1 kcal/mol

COc1nccc(-c2ccccc2)n1

| atom | x (Å) | y (Å) | z (Å) | x0 (Å) | y0 (Å) | z0 (Å) | Fx (kcal/mol/Å) | Fy (kcal/mol/Å) | Fz (kcal/mol/Å) | work (kcal/mol) |
| --- | --- | --- | --- | --- | --- | --- | --- | --- | --- | --- |
| C1 | 0.076 | 2.788 | 3.738 | 0.047 | 2.754 | 3.646 | -52.1 | -7.4 | -84.9 | 4.8 |
| O2 | 0.433 | 2.233 | 2.344 | 0.480 | 2.283 | 2.371 | 48.0 | 90.7 | 60.2 | 4.2 |
| C3 | -0.164 | 1.216 | 1.884 | -0.168 | 1.227 | 1.875 | -18.6 | -47.4 | -28.0 | -0.1 |
| N4 | -1.129 | 0.679 | 2.559 | -1.160 | 0.695 | 2.580 | -50.4 | -26.9 | 10.8 | 0.7 |
| C5 | -1.785 | -0.357 | 1.961 | -1.752 | -0.361 | 2.010 | 5.5 | -17.2 | 26.0 | 0.8 |
| C6 | -1.390 | -0.883 | 0.736 | -1.372 | -0.865 | 0.783 | 11.6 | 36.7 | 18.5 | 0.9 |
| C7 | -0.302 | -0.193 | 0.093 | -0.316 | -0.215 | 0.132 | -36.3 | -38.5 | 3.2 | 0.7 |
| C8 | 0.207 | -0.611 | -1.255 | 0.193 | -0.658 | -1.185 | -55.6 | 15.4 | 67.2 | 2.4 |
| C9 | -0.595 | -1.330 | -2.090 | -0.577 | -1.458 | -2.032 | -28.1 | -79.0 | -38.4 | 3.7 |
| C10 | -0.100 | -1.930 | -3.286 | -0.079 | -1.864 | -3.263 | 22.8 | 87.9 | 91.5 | 4.2 |
| C11 | 1.176 | -1.515 | -3.628 | 1.197 | -1.480 | -3.660 | 19.3 | -43.3 | -107.3 | 1.2 |
| C12 | 1.951 | -0.709 | -2.917 | 1.968 | -0.679 | -2.824 | 48.8 | 79.8 | 120.4 | 7.2 |
| C13 | 1.419 | -0.231 | -1.569 | 1.470 | -0.266 | -1.596 | 83.9 | -32.5 | -133.9 | 4.5 |
| N14 | 0.297 | 0.783 | 0.699 | 0.289 | 0.833 | 0.687 | 20.4 | 31.1 | -4.8 | 0.7 |
| H15 | 0.139 | 1.955 | 4.375 | 0.174 | 1.985 | 4.404 | 2.5 | -13.3 | 26.6 | 0.2 |
| H16 | 0.678 | 3.641 | 3.900 | 0.679 | 3.609 | 3.859 | 27.8 | 5.6 | 2.2 | -0.1 |
| H17 | -0.966 | 3.196 | 3.632 | -0.998 | 3.050 | 3.614 | 19.6 | -19.3 | 8.3 | 1.0 |
| H18 | -2.569 | -0.855 | 2.627 | -2.556 | -0.816 | 2.573 | 24.2 | 17.9 | -29.3 | 1.3 |
| H19 | -1.850 | -1.764 | 0.379 | -1.857 | -1.733 | 0.368 | -8.2 | -13.5 | -12.5 | -0.1 |
| H20 | -1.550 | -1.690 | -1.688 | -1.577 | -1.749 | -1.744 | 4.3 | 11.2 | -10.9 | -0.1 |
| H21 | -0.681 | -2.430 | -3.933 | -0.688 | -2.477 | -3.913 | -44.5 | -44.6 | -44.4 | 0.8 |
| H22 | 1.591 | -1.823 | -4.653 | 1.586 | -1.798 | -4.617 | -16.0 | 4.5 | 36.5 | 0.8 |
| H23 | 3.039 | -0.344 | -3.102 | 2.961 | -0.377 | -3.128 | -51.4 | -23.2 | -7.0 | 2.5 |
| H24 | 2.037 | 0.349 | -0.985 | 2.054 | 0.363 | -0.941 | 22.6 | 25.3 | 30.0 | 1.0 |

Sum of the work: 43.1 kcal/mol. Energy above the relaxed shape: 43.9 kcal/mol

CC#CC[C@H](O)[C@@H](O)c1ccc(OC)cc1

| atom | x (Å) | y (Å) | z (Å) | x0 (Å) | y0 (Å) | z0 (Å) | Fx (kcal/mol/Å) | Fy (kcal/mol/Å) | Fz (kcal/mol/Å) | work (kcal/mol) |
| --- | --- | --- | --- | --- | --- | --- | --- | --- | --- | --- |
| C1 | 2.174 | 1.035 | 4.562 | 2.174 | 1.035 | 4.562 | 0.0 | 0.3 | -0.7 | 0.0 |
| C2 | 1.045 | 0.741 | 3.683 | 1.045 | 0.741 | 3.683 | -0.2 | 0.0 | 0.1 | 0.0 |
| C3 | 0.107 | 0.533 | 2.951 | 0.107 | 0.533 | 2.951 | 0.1 | 0.0 | 0.1 | 0.0 |
| C4 | -1.021 | 0.200 | 2.079 | -1.021 | 0.200 | 2.079 | 0.7 | 0.2 | 0.0 | 0.0 |
| C5 | -0.919 | -1.231 | 1.557 | -0.919 | -1.231 | 1.557 | 0.0 | -2.7 | -2.0 | 0.0 |
| O6 | -0.846 | -2.160 | 2.631 | -0.846 | -2.160 | 2.631 | 0.7 | -1.8 | 0.0 | 0.0 |
| C7 | 0.268 | -1.462 | 0.614 | 0.268 | -1.462 | 0.614 | 1.8 | 20.7 | -11.6 | 0.0 |
| O8 | 0.328 | -2.788 | 0.194 | 0.305 | -2.836 | 0.275 | -22.0 | -59.0 | 79.6 | 4.9 |
| C9 | 0.155 | -0.642 | -0.639 | 0.155 | -0.642 | -0.639 | -0.1 | 9.7 | 1.7 | 0.0 |
| C10 | -0.638 | -1.065 | -1.697 | -0.638 | -1.065 | -1.697 | -0.4 | -0.6 | 0.1 | 0.0 |
| C11 | -0.789 | -0.287 | -2.843 | -0.789 | -0.287 | -2.843 | 0.0 | 0.2 | -0.1 | 0.0 |
| C12 | -0.137 | 0.941 | -2.930 | -0.137 | 0.941 | -2.930 | 0.2 | -0.1 | 0.8 | 0.0 |
| O13 | -0.216 | 1.780 | -3.998 | -0.216 | 1.780 | -3.998 | 0.1 | 0.3 | -0.2 | 0.0 |
| C14 | -1.016 | 1.358 | -5.084 | -1.016 | 1.358 | -5.084 | -0.6 | 0.2 | -0.2 | 0.0 |
| C15 | 0.666 | 1.375 | -1.875 | 0.666 | 1.375 | -1.875 | 0.3 | 0.1 | -0.7 | 0.0 |
| C16 | 0.811 | 0.585 | -0.747 | 0.811 | 0.585 | -0.747 | -0.2 | 1.4 | -0.8 | 0.0 |
| H17 | 2.253 | 0.291 | 5.352 | 2.253 | 0.291 | 5.352 | 0.1 | -0.2 | 0.3 | 0.0 |
| H18 | 2.051 | 2.011 | 5.027 | 2.051 | 2.011 | 5.027 | 0.0 | -0.1 | 0.0 | 0.0 |
| H19 | 3.108 | 1.039 | 4.002 | 3.108 | 1.039 | 4.002 | -0.1 | 0.0 | 0.2 | 0.0 |
| H20 | -1.065 | 0.893 | 1.239 | -1.065 | 0.893 | 1.239 | -0.1 | -0.1 | 0.0 | 0.0 |
| H21 | -1.951 | 0.298 | 2.640 | -1.951 | 0.298 | 2.640 | 0.2 | -0.2 | -0.2 | 0.0 |
| H22 | -1.831 | -1.478 | 1.012 | -1.831 | -1.478 | 1.012 | -0.1 | -0.1 | 0.1 | 0.0 |
| H23 | -0.214 | -1.805 | 3.268 | -0.214 | -1.805 | 3.268 | 0.0 | -0.3 | -0.4 | 0.0 |
| H24 | 1.183 | -1.176 | 1.147 | 1.183 | -1.176 | 1.147 | 0.7 | 0.5 | 1.4 | 0.0 |
| H25 | 0.086 | -3.309 | 1.085 | 0.086 | -3.309 | 1.085 | 18.4 | 31.1 | -67.0 | 0.0 |
| H26 | -1.129 | -2.027 | -1.637 | -1.129 | -2.027 | -1.637 | 0.2 | 0.7 | -0.2 | 0.0 |
| H27 | -1.405 | -0.649 | -3.651 | -1.405 | -0.649 | -3.651 | 0.0 | 0.0 | 0.0 | 0.0 |
| H28 | -0.641 | 0.428 | -5.513 | -0.641 | 0.428 | -5.513 | 0.1 | -0.1 | -0.1 | 0.0 |
| H29 | -0.956 | 2.149 | -5.825 | -0.956 | 2.149 | -5.825 | 0.0 | -0.2 | 0.1 | 0.0 |
| H30 | -2.056 | 1.223 | -4.780 | -2.056 | 1.223 | -4.780 | 0.3 | 0.1 | -0.1 | 0.0 |
| H31 | 1.173 | 2.325 | -1.965 | 1.173 | 2.325 | -1.965 | 0.1 | 0.1 | -0.2 | 0.0 |
| H32 | 1.444 | 0.926 | 0.063 | 1.444 | 0.926 | 0.063 | -0.3 | -0.2 | -0.1 | 0.0 |

Sum of the work: 4.9 kcal/mol. Energy above the relaxed shape: 5.3 kcal/mol

CC(C)/C=C/C=C/C=C\C(F)F

| atom | x (Å) | y (Å) | z (Å) | x0 (Å) | y0 (Å) | z0 (Å) | Fx (kcal/mol/Å) | Fy (kcal/mol/Å) | Fz (kcal/mol/Å) | work (kcal/mol) |
| --- | --- | --- | --- | --- | --- | --- | --- | --- | --- | --- |
| C1 | -3.706 | -0.374 | -1.467 | -3.694 | -0.345 | -1.455 | 25.2 | 22.3 | -4.9 | 0.4 |
| C2 | -2.299 | 0.193 | -1.874 | -2.333 | 0.205 | -1.882 | -47.8 | 9.0 | -25.2 | 1.0 |
| C3 | -2.542 | 1.457 | -2.800 | -2.512 | 1.436 | -2.771 | 55.4 | -25.1 | 22.5 | 1.4 |
| C4 | -1.508 | 0.535 | -0.682 | -1.508 | 0.546 | -0.683 | 16.6 | 17.4 | 25.2 | 0.1 |
| C5 | -0.325 | -0.034 | -0.349 | -0.336 | -0.022 | -0.364 | -18.2 | 4.8 | -23.8 | 0.3 |
| C6 | 0.452 | 0.319 | 0.792 | 0.432 | 0.337 | 0.807 | -21.8 | 17.7 | 12.1 | 0.5 |
| C7 | 1.598 | -0.258 | 1.140 | 1.607 | -0.230 | 1.144 | 20.7 | 14.8 | 22.3 | 0.3 |
| C8 | 2.319 | 0.172 | 2.339 | 2.338 | 0.163 | 2.331 | 6.7 | -19.1 | -6.8 | 0.2 |
| C9 | 3.463 | -0.350 | 2.812 | 3.505 | -0.333 | 2.771 | 14.7 | -3.4 | -24.4 | 0.8 |
| C10 | 4.250 | -1.434 | 2.089 | 4.279 | -1.409 | 2.104 | 15.1 | 46.3 | 28.4 | 1.0 |
| F11 | 4.426 | -2.417 | 2.972 | 4.435 | -2.464 | 2.954 | -0.5 | -28.3 | 4.6 | 0.6 |
| F12 | 5.541 | -0.979 | 1.819 | 5.535 | -0.966 | 1.813 | -19.9 | -1.5 | -2.9 | 0.1 |
| H13 | -4.307 | -0.588 | -2.336 | -4.302 | -0.586 | -2.327 | -2.1 | -4.5 | -6.8 | 0.0 |
| H14 | -4.230 | 0.361 | -0.876 | -4.235 | 0.396 | -0.863 | -4.9 | 7.2 | 4.9 | 0.2 |
| H15 | -3.576 | -1.237 | -0.860 | -3.584 | -1.244 | -0.852 | -0.7 | -19.4 | 8.6 | 0.1 |
| H16 | -1.822 | -0.584 | -2.467 | -1.807 | -0.566 | -2.451 | 7.6 | 0.3 | 0.9 | 0.1 |
| H17 | -3.041 | 2.202 | -2.216 | -3.015 | 2.232 | -2.221 | -4.7 | 14.4 | 5.4 | 0.1 |
| H18 | -3.133 | 1.211 | -3.654 | -3.119 | 1.196 | -3.644 | -7.7 | -5.3 | -13.3 | -0.1 |
| H19 | -1.514 | 1.804 | -3.112 | -1.551 | 1.816 | -3.113 | -28.9 | -0.1 | 3.3 | 0.5 |
| H20 | -1.881 | 1.365 | -0.024 | -1.909 | 1.319 | -0.029 | 3.5 | -19.7 | -14.1 | 0.4 |
| H21 | 0.088 | -0.759 | -1.036 | 0.073 | -0.795 | -1.008 | 1.0 | -6.2 | 0.7 | 0.1 |
| H22 | 0.028 | 1.104 | 1.430 | 0.023 | 1.114 | 1.447 | 4.7 | -6.4 | -2.8 | -0.1 |
| H23 | 2.041 | -0.980 | 0.496 | 2.010 | -1.005 | 0.504 | 3.9 | -13.5 | -7.7 | 0.1 |
| H24 | 1.866 | 0.944 | 2.919 | 1.876 | 0.947 | 2.921 | -9.0 | 11.2 | 5.8 | 0.0 |
| H25 | 3.960 | 0.041 | 3.700 | 3.953 | 0.045 | 3.680 | -5.6 | -4.1 | -4.7 | 0.1 |
| H26 | 3.829 | -1.776 | 1.164 | 3.841 | -1.788 | 1.185 | -3.4 | -8.8 | -7.3 | 0.0 |

Sum of the work: 8.1 kcal/mol. Energy above the relaxed shape: 8.3 kcal/mol